## Bond lengths and angles (computed, gas phase, atoms numbered as in the SMILES, hydrogens last)

### C=C(C)CC(=O)OC(=O)CC(=O)O

bond: length (Å)
C1=C2: 1.333
C2-C3: 1.498
C2-C4: 1.501
C4-C5: 1.501
C5=O6: 1.196
C5-O7: 1.377
O7-C8: 1.375
C8=O9: 1.193
C8-C10: 1.509
C10-C11: 1.506
C11=O12: 1.203
C11-O13: 1.342
C1-H14: 1.081
C1-H15: 1.081
C3-H16: 1.090
C3-H17: 1.087
C3-H18: 1.092
C4-H19: 1.091
C4-H20: 1.093
C10-H21: 1.087
C10-H22: 1.089
O13-H23: 0.966

angle: value (degrees)
C1-C2-C3: 122.9
C1-C2-C4: 120.5
C3-C2-C4: 116.5
C2-C4-C5: 113.5
C4-C5-O6: 127.4
C4-C5-O7: 109.4
O6-C5-O7: 123.1
C5-O7-C8: 122.3
O7-C8-O9: 118.2
O7-C8-C10: 119.0
O9-C8-C10: 122.7
C8-C10-C11: 115.2
C10-C11-O12: 126.6
C10-C11-O13: 110.2

### CSCNC(=O)[C@H](CC1CC1)C(N)=O

bond: length (Å)
C1-S2: 1.800
S2-C3: 1.809
C3-N4: 1.438
N4-C5: 1.353
C5=O6: 1.220
C5-C7: 1.528
C7-C8: 1.537
C8-C9: 1.504
C9-C10: 1.505
C10-C11: 1.504
C7-C12: 1.517
C12-N13: 1.351
C12=O14: 1.223
C11-C9: 1.501
C1-H15: 1.087
C1-H16: 1.088
C1-H17: 1.087
C3-H18: 1.088
C3-H19: 1.087
N4-H20: 1.012
C7-H21: 1.090
C8-H22: 1.092
C8-H23: 1.092
C9-H24: 1.083
C10-H25: 1.080
C10-H26: 1.079
C11-H27: 1.079
C11-H28: 1.080
N13-H29: 1.001
N13-H30: 1.004

angle: value (degrees)
C1-S2-C3: 98.9
S2-C3-N4: 114.0
C3-N4-C5: 121.5
N4-C5-O6: 124.2
N4-C5-C7: 115.3
O6-C5-C7: 120.3
C5-C7-C8: 109.4
C5-C7-C12: 112.6
C8-C7-C12: 109.8
C7-C8-C9: 112.4
C8-C9-C10: 119.7
C8-C9-C11: 119.2
C10-C9-C11: 60.1
C9-C10-C11: 59.8

### O=[N+]([O-])C/C=C/c1ccc(Cl)cc1

bond: length (Å)
O1=N2: 1.221
N2-O3: 1.219
N2-C4: 1.504
C4-C5: 1.490
C5=C6: 1.337
C6-C7: 1.466
C7:C8: 1.396
C8:C9: 1.389
C9:C10: 1.386
C10-Cl11: 1.729
C10:C12: 1.391
C12:C13: 1.385
C13:C7: 1.399
C4-H14: 1.084
C4-H15: 1.088
C5-H16: 1.082
C6-H17: 1.085
C8-H18: 1.082
C9-H19: 1.080
C12-H20: 1.080
C13-H21: 1.081

angle: value (degrees)
O1-N2-O3: 125.7
O1-N2-C4: 116.5
O3-N2-C4: 117.8
N2-C4-C5: 109.8
C4-C5-C6: 121.9
C5-C6-C7: 126.5
C6-C7-C8: 118.7
C6-C7-C13: 123.0
C8-C7-C13: 118.3
C7-C8-C9: 121.4
C8-C9-C10: 119.0
C9-C10-Cl11: 119.6
C9-C10-C12: 121.0
Cl11-C10-C12: 119.4

### O=[N+]([O-])C/C=C\c1ccc(Cl)cc1

bond: length (Å)
O1=N2: 1.219
N2-O3: 1.222
N2-C4: 1.504
C4-C5: 1.494
C5=C6: 1.339
C6-C7: 1.472
C7:C8: 1.398
C8:C9: 1.390
C9:C10: 1.388
C10-Cl11: 1.729
C10:C12: 1.389
C12:C13: 1.387
C13:C7: 1.399
C4-H14: 1.086
C4-H15: 1.083
C5-H16: 1.082
C6-H17: 1.084
C8-H18: 1.081
C9-H19: 1.080
C12-H20: 1.080
C13-H21: 1.082

angle: value (degrees)
O1-N2-O3: 125.5
O1-N2-C4: 116.8
O3-N2-C4: 117.8
N2-C4-C5: 109.5
C4-C5-C6: 125.6
C5-C6-C7: 128.3
C6-C7-C8: 123.0
C6-C7-C13: 118.4
C8-C7-C13: 118.5
C7-C8-C9: 120.7
C8-C9-C10: 119.5
C9-C10-Cl11: 119.6
C9-C10-C12: 121.0
Cl11-C10-C12: 119.4